**Computed geometry of CC(=O)[C@H]1C[C@@H](OC(F)(F)F)[C@H](N(C)C)[C@](F)(C(N)=O)C1, C12H18F4N2O3 (isolated molecules, Å, at the energy minimum)**

39
C12H18F4N2O3
C -3.6233 -2.5094 -0.5266
C -3.2866 -1.1844 0.1053
O -4.1439 -0.4032 0.4540
C -1.8091 -0.8756 0.2820
C -1.2627 -0.3286 -1.0415
C 0.2191 -0.0079 -0.9189
O 0.6950 0.6575 -2.1165
C 1.0182 -0.1030 -3.1660
F 1.8680 -1.0892 -2.8577
F 1.5923 0.6705 -4.0725
F -0.0423 -0.6879 -3.7412
C 0.4879 1.0027 0.1968
N 1.8733 1.4017 0.3988
C 2.8975 0.4170 0.0841
C 2.1977 2.6907 -0.1897
C -0.1364 0.5551 1.5284
F -0.1125 1.6772 2.3628
C 0.6841 -0.5467 2.1885
N 1.2333 -0.2361 3.3739
O 0.7895 -1.6395 1.6512
C -1.5945 0.1449 1.3880
H -2.9675 -2.7242 -1.3693
H -3.4628 -3.2948 0.2141
H -4.6618 -2.5196 -0.8415
H -1.2840 -1.8033 0.5167
H -1.7984 0.5871 -1.3055
H -1.4169 -1.0440 -1.8468
H 0.7975 -0.9165 -0.7623
H -0.0726 1.9029 -0.0711
H 3.8367 0.7540 0.5213
H 2.6552 -0.5500 0.5173
H 3.0557 0.2889 -0.9934
H 1.4723 3.4348 0.1336
H 2.2202 2.6686 -1.2862
H 3.1791 3.0013 0.1673
H 1.2058 0.7093 3.7060
H 1.8232 -0.9168 3.8156
H -1.9607 -0.2287 2.3446
H -2.1657 1.0448 1.1563

Rotational constants (GHz): 0.342, 0.280, 0.187